## Computed electron affinities of radicals (gas phase, 298.15 K, ±1.9 kJ/mol)

{"radical": "[CH2]C(=O)C1CCCC1", "anion": "[CH2-]C(=O)C1CCCC1", "electron_affinity_kj_per_mol": 183.0}
{"radical": "CC(=O)[C]1CCCC1", "anion": "CC(=O)[C-]1CCCC1", "electron_affinity_kj_per_mol": 134.1}
{"radical": "CSc1ccc2c(c1)[N]C=C2[N+](=O)[O-]", "anion": "CSc1ccc2c([N+](=O)[O-])c[n-]c2c1", "electron_affinity_kj_per_mol": 336.4}